**Reaction enthalpies from bond strengths, calculated (isolated molecules, 298.15 K, bond dissociation enthalpies in kcal/mol, from a machine-learned potential, ±0.5 kcal/mol)**

C=Cc1cccc(CN)n1 + hydrogen peroxide (OO) → NCO + C=Cc1cccc(O)n1
Broken: C-C in C=Cc1cccc(CN)n1 91.5, O-O in hydrogen peroxide (OO) 50.1
Formed: C-O in NCO 92.4, C-O in C=Cc1cccc(O)n1 114.7
ΔH = 141.6 - 207.1 = -65.5 kcal/mol